Bond dissociation enthalpy by substituent (calculated, gas phase, 298.15 K, from a machine-learned potential, ±0.03 eV):

| substituent | molecule | product | bond dissociation enthalpy (eV) |
| --- | --- | --- | --- |
| vinyl | C=CCNS(=O)(=O)c1cccc([N+](=O)[O-])c1 | [CH2]C=C + [NH]S(=O)(=O)c1cccc([N+](=O)[O-])c1 | 3.279 |
| ethynyl | C#CCNS(=O)(=O)c1cccc([N+](=O)[O-])c1 | C#C[CH2] + [NH]S(=O)(=O)c1cccc([N+](=O)[O-])c1 | 3.345 |
| cyano | N#CCNS(=O)(=O)c1cccc([N+](=O)[O-])c1 | [CH2]C#N + [NH]S(=O)(=O)c1cccc([N+](=O)[O-])c1 | 3.423 |
| methylthio | CSCNS(=O)(=O)c1cccc([N+](=O)[O-])c1 | [CH2]SC + [NH]S(=O)(=O)c1cccc([N+](=O)[O-])c1 | 3.593 |
| mercapto | O=[N+]([O-])c1cccc(S(=O)(=O)NCS)c1 | [NH]S(=O)(=O)c1cccc([N+](=O)[O-])c1 + [CH2]S | 3.624 |
| amino | NCNS(=O)(=O)c1cccc([N+](=O)[O-])c1 | [CH2]N + [NH]S(=O)(=O)c1cccc([N+](=O)[O-])c1 | 3.709 |
| methoxycarbonyl | COC(=O)CNS(=O)(=O)c1cccc([N+](=O)[O-])c1 | [CH2]C(=O)OC + [NH]S(=O)(=O)c1cccc([N+](=O)[O-])c1 | 3.787 |
| acetamido | CC(=O)NCNS(=O)(=O)c1cccc([N+](=O)[O-])c1 | [CH2]NC(C)=O + [NH]S(=O)(=O)c1cccc([N+](=O)[O-])c1 | 3.831 |
| H | CNS(=O)(=O)c1cccc([N+](=O)[O-])c1 | [CH3] + [NH]S(=O)(=O)c1cccc([N+](=O)[O-])c1 | 3.841 |
| cyclopropyl | O=[N+]([O-])c1cccc(S(=O)(=O)NCC2CC2)c1 | [NH]S(=O)(=O)c1cccc([N+](=O)[O-])c1 + [CH2]C1CC1 | 3.842 |
| methyl | CCNS(=O)(=O)c1cccc([N+](=O)[O-])c1 | [CH2]C + [NH]S(=O)(=O)c1cccc([N+](=O)[O-])c1 | 3.912 |
| nitro | O=[N+]([O-])CNS(=O)(=O)c1cccc([N+](=O)[O-])c1 | [CH2][N+](=O)[O-] + [NH]S(=O)(=O)c1cccc([N+](=O)[O-])c1 | 3.931 |
| ethyl | CCCNS(=O)(=O)c1cccc([N+](=O)[O-])c1 | [CH2]CC + [NH]S(=O)(=O)c1cccc([N+](=O)[O-])c1 | 3.934 |
| methoxy | COCNS(=O)(=O)c1cccc([N+](=O)[O-])c1 | [CH2]OC + [NH]S(=O)(=O)c1cccc([N+](=O)[O-])c1 | 3.948 |
| isopropyl | CC(C)CNS(=O)(=O)c1cccc([N+](=O)[O-])c1 | [CH2]C(C)C + [NH]S(=O)(=O)c1cccc([N+](=O)[O-])c1 | 3.959 |
| methylsulfonyl | CS(=O)(=O)CNS(=O)(=O)c1cccc([N+](=O)[O-])c1 | [CH2]S(C)(=O)=O + [NH]S(=O)(=O)c1cccc([N+](=O)[O-])c1 | 3.970 |
| hydroxymethyl | O=[N+]([O-])c1cccc(S(=O)(=O)NCCO)c1 | [NH]S(=O)(=O)c1cccc([N+](=O)[O-])c1 + [CH2]CO | 3.996 |
| hydroxy | O=[N+]([O-])c1cccc(S(=O)(=O)NCO)c1 | [NH]S(=O)(=O)c1cccc([N+](=O)[O-])c1 + [CH2]O | 4.009 |
| acetoxy | CC(=O)OCNS(=O)(=O)c1cccc([N+](=O)[O-])c1 | [CH2]OC(C)=O + [NH]S(=O)(=O)c1cccc([N+](=O)[O-])c1 | 4.014 |
| fluoro | O=[N+]([O-])c1cccc(S(=O)(=O)NCF)c1 | [NH]S(=O)(=O)c1cccc([N+](=O)[O-])c1 + [CH2]F | 4.153 |